## Calculated reaction thermochemistry (gas phase, 298.15 K, ±4 kJ/mol)

reaction                                                                         ΔH (kJ/mol)
CCOC(=O)c1cccc(N(C)C)c1 + ClCl → CCOC(=O)c1cc(Cl)cc(N(C)C)c1 + Cl                -124
CCOC(=O)c1cccc(N(C)C)c1 + ClCl → CCOC(=O)c1ccc(Cl)c(N(C)C)c1 + Cl                -114
CCOC(=O)c1cccc(OC(C)=O)c1 + ClCl → CC(=O)Oc1cccc(C(=O)OCCCl)c1 + Cl              -112
CCOC(=O)c1cccc(OC(C)=O)c1 + ClCl → CCOC(=O)c1ccc(Cl)c(OC(C)=O)c1 + Cl            -119
CCOC(=O)c1cccc(OC)c1 + O[N+](=O)[O-] → CCOC(=O)c1cc(OC)cc([N+](=O)[O-])c1 + O    -124
CCOC(=O)c1cccc(OC)c1 + O[N+](=O)[O-] → CCOC(=O)c1cc(OC)ccc1[N+](=O)[O-] + O      -103
CCOC(=O)c1ccccc1 + ClCl → O=C(OCCCl)c1ccccc1 + Cl                                -113
CCOC(=O)c1ccccc1 + O[N+](=O)[O-] → CCOC(=O)c1ccccc1[N+](=O)[O-] + O              -100
CCc1cccc(C(=O)OCC#N)c1 + O[N+](=O)[O-] → CCc1cc(C(=O)OCC#N)ccc1[N+](=O)[O-] + O  -110
CCc1cccc(C(=O)OCC#N)c1 + C → CC + Cc1cccc(C(=O)OCC#N)c1                          11
CCc1cccc(C(=O)OCC(=O)OC)c1 + O → CCc1cccc(C(=O)OCC(=O)O)c1 + CO                  22
CCc1cccc(C(=O)OCC(=O)OC)c1 + ClCl → CCc1cc(C(=O)OCC(=O)OC)ccc1Cl + Cl            -125